**Bonds broken and formed (calculated, gas phase, 298.15 K, bond dissociation enthalpies in kJ/mol, machine-learned potential, ±3 kJ/mol)**

N#Cc1cccc(OCCc2ccccc2)c1 + hydrogen chloride, Cl -> N#Cc1cccc(OC(Cl)Cc2ccccc2)c1 + hydrogen, [H][H]: ΔH 53.3 kJ/mol
  broken: C-H in N#Cc1cccc(OCCc2ccccc2)c1 406.6, Cl-H in hydrogen chloride, Cl 431.1
  formed: C-Cl in N#Cc1cccc(OC(Cl)Cc2ccccc2)c1 349.0, H-H in hydrogen, [H][H] 435.4